**Calculated bonds broken and formed (isolated molecules, 298.15 K, bond dissociation enthalpies in kcal/mol, ±0.6 kcal/mol)**

C#Cc1ccc2cc(C(=O)O)oc2c1 + Br -> C#Cc1ccc2cc(Br)oc2c1 + O=CO: ΔH 14.4 kcal/mol
  broken: C-C in C#Cc1ccc2cc(C(=O)O)oc2c1 111.6, Br-H in Br 87.2
  formed: C-Br in C#Cc1ccc2cc(Br)oc2c1 86.0, C-H in O=CO 98.4

C#Cc1ccc2cc(C(C)=O)oc2c1 + [H][H] -> C + C#Cc1ccc2cc(C=O)oc2c1: ΔH -4.7 kcal/mol
  broken: C-C in C#Cc1ccc2cc(C(C)=O)oc2c1 87.4, H-H in [H][H] 104.1
  formed: C-H in C 104.7, C-H in C#Cc1ccc2cc(C=O)oc2c1 91.5